**Bond lengths and angles, calculated (isolated molecules, atoms numbered as in the SMILES, hydrogens last)**

**C#CCC=C=C[SiH3]**

bond: length (Å)
C1#C2: 1.205
C2-C3: 1.464
C3-C4: 1.511
C4=C5: 1.308
C5=C6: 1.310
C6-Si7: 1.858

angle: value (degrees)
C1-C2-C3: 178.8
C2-C3-C4: 111.7
C3-C4-C5: 123.0
C4-C5-C6: 177.2
C5-C6-Si7: 120.7

**C#CCC=C=Cc1ccc(C#N)cc1**

bond: length (Å)
C1#C2: 1.205
C2-C3: 1.463
C3-C4: 1.512
C4=C5: 1.305
C5=C6: 1.314
C6-C7: 1.470
C7:C8: 1.396
C8:C9: 1.387
C9:C10: 1.394
C10-C11: 1.433
C11#N12: 1.158
C10:C13: 1.399
C13:C14: 1.383
C14:C7: 1.400

angle: value (degrees)
C1-C2-C3: 178.6
C2-C3-C4: 111.3
C3-C4-C5: 123.2
C4-C5-C6: 178.1
C5-C6-C7: 124.1
C6-C7-C8: 119.3
C6-C7-C14: 121.7
C8-C7-C14: 119.0
C7-C8-C9: 120.9
C8-C9-C10: 119.6
C9-C10-C11: 120.0
C9-C10-C13: 120.0
C11-C10-C13: 120.0
C10-C11-N12: 179.9

**C#CCC=C=Cc1ccc(Cl)cc1**

bond: length (Å)
C1#C2: 1.205
C2-C3: 1.463
C3-C4: 1.512
C4=C5: 1.306
C5=C6: 1.314
C6-C7: 1.470
C7:C8: 1.398
C8:C9: 1.385
C9:C10: 1.391
C10-Cl11: 1.731
C10:C12: 1.386
C12:C13: 1.390
C13:C7: 1.395

angle: value (degrees)
C1-C2-C3: 178.8
C2-C3-C4: 111.6
C3-C4-C5: 123.3
C4-C5-C6: 178.5
C5-C6-C7: 124.5
C6-C7-C8: 121.9
C6-C7-C13: 119.5
C8-C7-C13: 118.7
C7-C8-C9: 120.8
C8-C9-C10: 119.4
C9-C10-Cl11: 119.4
C9-C10-C12: 121.0
Cl11-C10-C12: 119.6
C10-C12-C13: 119.0

**C(=CC1CC1)=CC1CC1**

bond: length (Å)
C1=C2: 1.310
C2-C3: 1.487
C3-C4: 1.511
C4-C5: 1.503
C1=C6: 1.310
C6-C7: 1.479
C7-C8: 1.508
C8-C9: 1.500
C5-C3: 1.497
C9-C7: 1.507

angle: value (degrees)
C2-C1-C6: 178.2
C1-C2-C3: 124.2
C2-C3-C4: 118.9
C2-C3-C5: 120.2
C4-C3-C5: 60.0
C3-C4-C5: 59.6
C4-C5-C3: 60.5
C1-C6-C7: 124.3
C6-C7-C8: 118.7
C6-C7-C9: 118.9
C8-C7-C9: 59.7
C7-C8-C9: 60.1
C8-C9-C7: 60.2